**Calculated enthalpies of isomers (gas phase, 298.15 K, from a machine-learned potential, ±1.3 kJ/mol)**

**C11H18N3O3PS3**

isomer: ΔH relative to the lowest isomer listed (kJ/mol)
CCO[C@H]1C[C@@H](NP(C)C)[C@@H](C(=O)Oc2snnc2S)S1: 0
CCO[C@H]1C[C@@H](NP(C)C)[C@H](C(=O)Oc2snnc2S)S1: 4
CCO[C@H]1C[C@H](NP(C)C)[C@@H](C(=O)Oc2snnc2S)S1: 9
CCO[C@H]1C[C@H](NP(C)C)[C@H](C(=O)Oc2snnc2S)S1: 13

**C4H9F3Si**

FC(F)(F)CCC[SiH3]: 0
CCC[SiH2]C(F)(F)F: 18

**C14H18**

c1ccc([C@H]2CC[C@H](C3CC3)C2)cc1: 0
c1ccc([C@H]2CC[C@@H](C3CC3)C2)cc1: 1